Tautomeric equilibria (computed, gas phase, 298.15 K, from a machine-learned potential, ±0.4 kcal/mol)

{"tautomer_a": "OC1=CC(F)CCN1F", "tautomer_b": "O=C1CC(F)CCN1F", "delta_h_a_to_b_kcal_per_mol": -14.1, "delta_g_a_to_b_kcal_per_mol": -14.0}